Computed electron affinities of radicals (isolated molecules, 298.15 K, machine-learned potential, ±0.02 eV)

radical: anion | electron affinity (eV)
CCC1=NC(C=O)=C[N]1: CCc1nc(C=O)c[n-]1 | 3.207